Conformers, computed (isolated molecules, atoms numbered as in the SMILES, hydrogens last, from a machine-learned potential, ±0.4 kJ/mol):

N[C@]12CCC[C@H]1O[C@@H](C(=O)O)C2

conformer	shape	energy above the lowest (kJ/mol)
1	H13-N1-C2-C3 -58°; O7-C8-C9-O10 -171°; C8-C9-O11-H23 -4°; hydrogen bond O11-H···O7 1.92 Å	0.00
2	H13-N1-C2-C3 -179°; O7-C8-C9-O10 -171°; C8-C9-O11-H23 -4°; hydrogen bond O11-H···O7 1.92 Å	1.64
3	H13-N1-C2-C3 50°; O7-C8-C9-O10 174°; C8-C9-O11-H23 3°; hydrogen bond O11-H···O7 1.89 Å	7.07
4	H13-N1-C2-C3 60°; O7-C8-C9-O10 -152°; C8-C9-O11-H23 177°	7.18
5	H13-N1-C2-C3 -61°; O7-C8-C9-O10 -174°; C8-C9-O11-H23 -3°; hydrogen bond O11-H···O7 1.91 Å	7.20

N[C@]12CCC[C@@H]1O[C@H](C(=O)O)C2

conformer	shape	energy above the lowest (kJ/mol)
1	H13-N1-C2-C3 44°; O7-C8-C9-O10 132°; C8-C9-O11-H23 -5°; hydrogen bond O11-H···N1 1.85 Å	0.00
2	H13-N1-C2-C3 -74°; O7-C8-C9-O10 -176°; C8-C9-O11-H23 0°; hydrogen bond O11-H···O7 1.88 Å	2.53
3	H13-N1-C2-C3 44°; O7-C8-C9-O10 180°; C8-C9-O11-H23 2°; hydrogen bond O11-H···O7 1.88 Å	6.43
4	H13-N1-C2-C3 158°; O7-C8-C9-O10 -27°; C8-C9-O11-H23 176°; hydrogen bond N1-H···O10 2.27 Å	7.63
5	H13-N1-C2-C3 158°; O7-C8-C9-O10 154°; C8-C9-O11-H23 -177°	11.23